Calculated positions (Å), relaxed molecules. Atoms in the order of the SMILES, hydrogens last

Positions:
C1 -2.809 -2.729 -1.815
C2 -1.590 -2.245 -1.530
C3 -0.433 -3.176 -1.303
C4 -1.364 -0.810 -1.425
C5 -0.155 -0.264 -1.175
N6 0.155 1.077 -1.148
C7 -0.933 2.018 -1.255
C8 1.269 1.478 -0.306
C9 0.948 1.545 1.174
C10 2.109 1.821 2.157
C11 1.443 0.834 3.141
C12 0.675 0.232 1.944
H13 -2.986 -3.793 -1.893
H14 -3.650 -2.068 -1.977
H15 -0.746 -4.211 -1.415
H16 -0.021 -3.049 -0.300
H17 0.374 -2.983 -2.012
H18 -2.228 -0.176 -1.569
H19 0.703 -0.905 -1.012
H20 -0.527 3.027 -1.287
H21 -1.483 1.837 -2.178
H22 -1.640 1.948 -0.419
H23 2.082 0.764 -0.465
H24 1.623 2.452 -0.652
H25 0.137 2.254 1.353
H26 2.275 2.845 2.484
H27 3.043 1.415 1.766
H28 0.768 1.353 3.820
H29 2.088 0.176 3.716
H30 1.231 -0.594 1.497
H31 -0.358 -0.076 2.086

Bonds of each atom but hydrogen, with their lengths:
C1: C2 1.342, H13 1.081, H14 1.082
C2: C1 1.342, C3 1.502, C4 1.456
C3: C2 1.502, H15 1.087, H16 1.092, H17 1.091
C4: C2 1.456, C5 1.350, H18 1.081
C5: C4 1.350, N6 1.377, H19 1.083
N6: C5 1.377, C7 1.442, C8 1.453
C7: N6 1.442, H20 1.088, H21 1.090, H22 1.097
C8: N6 1.453, C9 1.516, H23 1.094, H24 1.093
C9: C8 1.516, C10 1.546, C12 1.546, H25 1.092
C10: C9 1.546, C11 1.545, H26 1.088, H27 1.091
C11: C10 1.545, C12 1.544, H28 1.089, H29 1.086
C12: C9 1.546, C11 1.544, H30 1.091, H31 1.087

Double bonds: C1=C2, C4=C5

C4=C5 E: C2 and N6 on opposite sides

SMILES: C=C(C)/C=C/N(C)CC1CCC1

Positions:
C1 -2.207 0.851 2.010
S2 -2.293 -0.437 0.813
O3 -1.410 -1.476 1.237
O4 -3.660 -0.699 0.519
N5 -1.672 0.220 -0.557
C6 -0.347 0.638 -0.812
O7 -0.141 1.425 -1.713
N8 0.596 0.125 0.010
C9 1.993 0.373 -0.292
C10 2.534 -0.594 -1.319
O11 2.459 -1.890 -0.743
H12 -1.169 1.159 2.112
H13 -2.575 0.434 2.945
H14 -2.836 1.674 1.684
H15 -2.352 0.661 -1.160
H16 0.362 -0.721 0.509
H17 2.559 0.271 0.633
H18 2.087 1.393 -0.656
H19 3.567 -0.329 -1.557
H20 1.935 -0.528 -2.231
H21 2.568 -2.545 -1.432

Bonds of each atom but hydrogen, with their lengths:
C1: S2 1.760, H12 1.088, H13 1.088, H14 1.086
S2: C1 1.760, O3 1.428, O4 1.423, N5 1.641
O3: S2 1.428
O4: S2 1.423
N5: S2 1.641, C6 1.413, H15 1.010
C6: N5 1.413, O7 1.214, N8 1.352
O7: C6 1.214
N8: C6 1.352, C9 1.451, H16 1.010
C9: N8 1.451, C10 1.511, H17 1.089, H18 1.087
C10: C9 1.511, O11 1.420, H19 1.093, H20 1.093
O11: C10 1.420, H21 0.957

Double bonds: S2=O3, S2=O4, C6=O7

SMILES: CS(=O)(=O)NC(=O)NCCO

Positions:
C1 0.594 2.159 -3.127
C2 1.100 1.085 -2.196
O3 1.018 -0.101 -2.472
N4 1.653 1.525 -1.034
C5 2.063 0.597 0.007
C6 0.931 0.217 0.928
C7 0.795 0.810 2.179
C8 -0.279 0.486 3.007
C9 -1.225 -0.433 2.586
C10 -1.097 -1.044 1.335
C11 -2.133 -2.038 0.913
C12 -1.974 -2.716 -0.424
O13 -3.079 -2.284 1.635
C14 -0.019 -0.718 0.514
H15 -0.490 2.077 -3.186
H16 0.997 1.973 -4.119
H17 0.861 3.163 -2.807
H18 1.561 2.497 -0.802
H19 2.453 -0.285 -0.495
H20 2.869 1.058 0.575
H21 1.536 1.527 2.514
H22 -0.373 0.955 3.976
H23 -2.069 -0.700 3.205
H24 -1.951 -1.980 -1.227
H25 -1.034 -3.266 -0.462
H26 -2.806 -3.396 -0.570
H27 0.096 -1.171 -0.461

Bonds of each atom but hydrogen, with their lengths:
C1: C2 1.509, H15 1.089, H16 1.087, H17 1.087
C2: C1 1.509, O3 1.220, N4 1.360
O3: C2 1.220
N4: C2 1.360, C5 1.454, H18 1.004
C5: N4 1.454, C6 1.508, H19 1.087, H20 1.088
C6: C5 1.508, C7 1.391, C14 1.396
C7: C6 1.391, C8 1.394, H21 1.084
C8: C7 1.394, C9 1.384, H22 1.081
C9: C8 1.384, C10 1.398, H23 1.080
C10: C9 1.398, C11 1.496, C14 1.394
C11: C10 1.496, C12 1.507, O13 1.215
C12: C11 1.507, H24 1.090, H25 1.090, H26 1.084
O13: C11 1.215
C14: C6 1.396, C10 1.394, H27 1.081

Double bonds: C2=O3, C11=O13
Aromatic bonds: C6:C7, C6:C14, C7:C8, C8:C9, C9:C10, C10:C14

SMILES: CC(=O)NCc1cccc(C(C)=O)c1